**Deprotonation enthalpies (calculated, isolated molecules, 298.15 K, machine-learned potential, ±2 kJ/mol)**

**N#CC(CC1CC1)C1CC1**

ion formed            atom  deprotonation enthalpy (kJ/mol)
N#C[C-](CC1CC1)C1CC1  C     1554.2

**O=C(OCCl)C(O)F**

ion formed         atom  deprotonation enthalpy (kJ/mol)
O=C(OCCl)C([O-])F  O     1438.2
O=C(OCCl)[C-](O)F  C     1523.2

**CC(=O)Nc1cccc(C(C)(C)C)c1**

ion formed                      atom  deprotonation enthalpy (kJ/mol)
CC(=O)[N-]c1cccc(C(C)(C)C)c1    N     1457.5
[CH2-]C(=O)Nc1cccc(C(C)(C)C)c1  C     1539.6

**CC(=O)NCN=CCCl**

ion formed           atom  deprotonation enthalpy (kJ/mol)
CC(=O)[N-]CN=CCCl    N     1476.9
[CH2-]C(=O)NCN=CCCl  C     1540.9

**FC(F)C1CCC(S)C1**

ion formed          atom  deprotonation enthalpy (kJ/mol)
FC(F)C1CCC([S-])C1  S     1440.6